# Bond dissociation enthalpies, calculated (isolated molecules, 298.15 K, ±0.6 kcal/mol)

## CC(=O)NCC=Cc1cccc(C(C)=O)c1

bond,radicals formed,bond dissociation enthalpy (kcal/mol)
C-N,CC([NH])=O + [CH2]C=Cc1cccc(C(C)=O)c1,76.6
C-H,CC(=O)N[CH]C=Cc1cccc(C(C)=O)c1 + hydrogen atom ([H]),78.4
C-C,CC(=O)NCC=Cc1cccc([C]=O)c1 + methyl radical ([CH3]),85.1
C-C,methyl radical ([CH3]) + CC(=O)c1cccc(C=CCN[C]=O)c1,88.3
C-C,[CH2]NC(C)=O + [CH]=Cc1cccc(C(C)=O)c1,95.7
C-N,acetyl radical (C[C]=O) + CC(=O)c1cccc(C=CC[NH])c1,96.4
C-H,[CH2]C(=O)c1cccc(C=CCNC(C)=O)c1 + hydrogen atom ([H]),96.7
C-C,CC(=O)NCC=Cc1c[c]ccc1 + acetyl radical (C[C]=O),98.0
C-H,[CH2]C(=O)NCC=Cc1cccc(C(C)=O)c1 + hydrogen atom ([H]),98.5
C-H,CC(=O)NCC=[C]c1cccc(C(C)=O)c1 + hydrogen atom ([H]),100.9
N-H,CC(=O)[N]CC=Cc1cccc(C(C)=O)c1 + hydrogen atom ([H]),108.3
C-H,CC(=O)NC[C]=Cc1cccc(C(C)=O)c1 + hydrogen atom ([H]),108.4
C-H,CC(=O)NCC=Cc1[c]c(C(C)=O)ccc1 + hydrogen atom ([H]),111.9
C-H,CC(=O)NCC=Cc1cc[c]c(C(C)=O)c1 + hydrogen atom ([H]),112.2
C-H,CC(=O)NCC=Cc1[c]ccc(C(C)=O)c1 + hydrogen atom ([H]),112.5
C-H,CC(=O)NCC=Cc1c[c]cc(C(C)=O)c1 + hydrogen atom ([H]),112.7
C-C,[CH]=CCNC(C)=O + CC(=O)c1c[c]ccc1,117.0

## CC(=O)NCC=Cc1cccc(C(C)C)c1

bond,radicals formed,bond dissociation enthalpy (kcal/mol)
C-H,CC(=O)N[CH]C=Cc1cccc(C(C)C)c1 + hydrogen atom ([H]),75.7
C-N,CC([NH])=O + [CH2]C=Cc1cccc(C(C)C)c1,76.3
C-C,C[CH]c1cccc(C=CCNC(C)=O)c1 + methyl radical ([CH3]),76.6
C-H,C[C](C)c1cccc(C=CCNC(C)=O)c1 + hydrogen atom ([H]),86.9
C-C,methyl radical ([CH3]) + CC(C)c1cccc(C=CCN[C]=O)c1,88.0
C-C,[CH2]NC(C)=O + [CH]=Cc1cccc(C(C)C)c1,94.5
C-N,acetyl radical (C[C]=O) + CC(C)c1cccc(C=CC[NH])c1,96.8
C-H,[CH2]C(=O)NCC=Cc1cccc(C(C)C)c1 + hydrogen atom ([H]),98.5
C-C,CC(=O)NCC=Cc1c[c]ccc1 + isopropyl radical (C[CH]C),100.8
C-H,[CH2]C(C)c1cccc(C=CCNC(C)=O)c1 + hydrogen atom ([H]),101.6
C-H,CC(=O)NCC=[C]c1cccc(C(C)C)c1 + hydrogen atom ([H]),104.1
N-H,CC(=O)[N]CC=Cc1cccc(C(C)C)c1 + hydrogen atom ([H]),108.1
C-H,CC(=O)NC[C]=Cc1cccc(C(C)C)c1 + hydrogen atom ([H]),108.9
C-H,CC(=O)NCC=Cc1[c]c(C(C)C)ccc1 + hydrogen atom ([H]),111.5
C-H,CC(=O)NCC=Cc1cc[c]c(C(C)C)c1 + hydrogen atom ([H]),112.3
C-H,CC(=O)NCC=Cc1c[c]cc(C(C)C)c1 + hydrogen atom ([H]),112.5
C-H,CC(=O)NCC=Cc1[c]ccc(C(C)C)c1 + hydrogen atom ([H]),113.1
C-C,[CH]=CCNC(C)=O + CC(C)c1c[c]ccc1,116.6

## CC(=O)NCC=Cc1cccc(C2CC2)c1

bond,radicals formed,bond dissociation enthalpy (kcal/mol)
C-N,CC([NH])=O + [CH2]C=Cc1cccc(C2CC2)c1,77.2
C-H,CC(=O)N[CH]C=Cc1cccc(C2CC2)c1 + hydrogen atom ([H]),79.4
C-C,methyl radical ([CH3]) + O=[C]NCC=Cc1cccc(C2CC2)c1,87.9
C-C,[CH2]NC(C)=O + [CH]=Cc1cccc(C2CC2)c1,94.4
C-N,acetyl radical (C[C]=O) + [NH]CC=Cc1cccc(C2CC2)c1,97.2
C-H,CC(=O)NCC=Cc1cccc([C]2CC2)c1 + hydrogen atom ([H]),97.6
C-H,[CH2]C(=O)NCC=Cc1cccc(C2CC2)c1 + hydrogen atom ([H]),98.5
C-H,CC(=O)NCC=[C]c1cccc(C2CC2)c1 + hydrogen atom ([H]),101.3
N-H,CC(=O)[N]CC=Cc1cccc(C2CC2)c1 + hydrogen atom ([H]),108.1
C-H,CC(=O)NCC=Cc1cccc(C2[CH]C2)c1 + hydrogen atom ([H]),108.1
C-H,CC(=O)NC[C]=Cc1cccc(C2CC2)c1 + hydrogen atom ([H]),109.3
C-H,CC(=O)NCC=Cc1[c]c(C2CC2)ccc1 + hydrogen atom ([H]),111.5
C-H,CC(=O)NCC=Cc1c[c]cc(C2CC2)c1 + hydrogen atom ([H]),112.5
C-C,CC(=O)NCC=Cc1c[c]ccc1 + [CH]1CC1,112.6
C-H,CC(=O)NCC=Cc1[c]ccc(C2CC2)c1 + hydrogen atom ([H]),112.6
C-H,CC(=O)NCC=Cc1cc[c]c(C2CC2)c1 + hydrogen atom ([H]),113.1
C-C,[CH]=CCNC(C)=O + [c]1cccc(C2CC2)c1,116.6